**Electron affinities of radicals, calculated (gas phase, 298.15 K, ±2 kJ/mol)**

radical                anion                   electron affinity (kJ/mol)
N#C[CH]OC(=O)CC(=O)OO  N#C[CH-]OC(=O)CC(=O)OO  220.8
N#CCOC(=O)CC(=O)O[O]   N#CCOC(=O)CC(=O)O[O-]   292.7
N#CCOC(=O)[CH]C(=O)OO  N#CCOC(=O)[CH-]C(=O)OO  352.0